Deprotonation enthalpies, computed (isolated molecules, 298.15 K, machine-learned potential, ±0.4 kcal/mol):

[N-]=[N+]=CCC(=O)O:

ion formed,atom,deprotonation enthalpy (kcal/mol)
[N-]=[N+]=CCC(=O)[O-],O,336.7
[N-]=[N+]=C[CH-]C(=O)O,C,353.4

[N-]=[N+]=CCCO:

ion formed,atom,deprotonation enthalpy (kcal/mol)
[N-]=[N+]=CCC[O-],O,368.1